**Reaction thermochemistry (calculated, isolated molecules, 298.15 K, from a machine-learned potential, ±0.6 kcal/mol)**

reaction: heat of reaction (kcal/mol); Gibbs energy of reaction (kcal/mol); log10 K
- Nc1nc([N+](=O)[O-])co1 + 3 [H][H] = Nc1coc(N)n1 + 2 O: -113.9; -110.7; 81.1